Acidities of COOCB(O)O (computed, gas phase, 298.15 K, ±1.8 kJ/mol):

ion formed,atom,deprotonation enthalpy (kJ/mol)
COOCB([O-])O,O,1483